Distorted molecules: calculated positions (Å) and forces (eV/Å, ±0.009); atoms in the order of the SMILES, hydrogens last

# C=C[C@H]1CCC=C[C@H]1SC

Energy above the relaxed shape: 1.32 eV

Positions:
C1 -1.78 1.60 -1.66
C2 -1.44 0.62 -0.83
C3 -0.25 0.66 0.09
C4 -0.67 0.45 1.54
C5 0.50 0.73 2.48
C6 1.76 0.08 1.99
C7 1.72 -0.31 0.82
C8 0.84 -0.36 -0.28
S9 0.23 -2.07 -0.51
C10 -0.08 -2.09 -2.29
H11 -1.19 2.50 -1.73
H12 -2.65 1.53 -2.29
H13 -2.05 -0.28 -0.77
H14 0.21 1.65 0.00
H15 -1.01 -0.58 1.66
H16 -1.51 1.11 1.78
H17 0.66 1.81 2.57
H18 0.27 0.37 3.49
H19 2.59 0.02 2.69
H20 2.84 -0.89 0.48
H21 1.28 -0.08 -1.24
H22 -0.84 -1.37 -2.57
H23 -0.43 -3.09 -2.53
H24 0.84 -1.90 -2.83

Forces:
C1 0.00 -0.01 -0.02
C2 -0.09 0.11 0.04
C3 -0.76 0.15 -0.53
C4 0.03 -0.03 0.02
C5 -0.19 0.42 0.84
C6 -1.82 2.67 5.67
C7 8.08 -5.43 -6.06
C8 -2.58 0.69 -0.80
S9 0.04 -0.06 0.08
C10 0.06 0.10 0.00
H11 -0.01 0.01 0.01
H12 0.00 0.00 -0.02
H13 0.01 0.01 0.00
H14 0.01 0.00 -0.01
H15 0.00 0.00 0.00
H16 0.02 -0.01 -0.02
H17 -0.04 0.00 0.03
H18 -0.10 0.03 0.04
H19 0.05 -0.13 -0.37
H20 -2.94 1.51 0.83
H21 0.26 0.01 0.24
H22 0.00 0.00 0.00
H23 0.00 -0.01 0.02
H24 -0.02 -0.01 0.01

# O=C(CB(O)O)Cc1ccc([N+](=O)[O-])cc1

Energy above the relaxed shape: 0.35 eV

Positions:
O1 -1.61 -2.52 -1.59
C2 -0.71 -2.15 -0.89
C3 0.67 -1.86 -1.43
B4 0.62 -0.72 -2.54
O5 -0.41 -0.66 -3.39
O6 1.63 0.19 -2.75
C7 -0.90 -1.92 0.63
C8 -0.56 -0.52 0.97
C9 0.44 -0.19 1.90
C10 0.78 1.13 2.15
C11 0.07 2.15 1.47
N12 0.43 3.51 1.76
O13 1.34 3.75 2.61
O14 -0.21 4.43 1.23
C15 -0.89 1.90 0.57
C16 -1.24 0.57 0.30
H17 0.96 -2.81 -1.99
H18 1.40 -1.71 -0.65
H19 -1.06 -1.37 -3.18
H20 2.33 0.11 -2.10
H21 -1.95 -2.14 0.86
H22 -0.27 -2.63 1.19
H23 0.93 -1.00 2.38
H24 1.54 1.38 2.84
H25 -1.40 2.71 0.08
H26 -2.01 0.29 -0.43

Forces:
O1 -1.19 -0.31 -0.90
C2 1.68 0.28 1.44
C3 -0.04 -1.24 -0.56
B4 0.91 0.47 -0.21
O5 -1.26 -0.88 0.00
O6 -0.47 -0.43 0.25
C7 -0.63 -0.53 -0.23
C8 -0.72 2.13 -0.62
C9 -0.52 0.32 -0.66
C10 -0.96 0.28 -0.81
C11 2.20 -0.77 1.80
N12 0.86 2.62 1.44
O13 -1.31 -0.97 -1.44
O14 0.37 -1.06 0.07
C15 -1.77 -1.45 -1.36
C16 1.05 -1.14 0.77
H17 -0.21 1.01 0.52
H18 0.02 0.10 0.12
H19 0.63 0.86 -0.32
H20 0.14 0.05 0.07
H21 0.39 0.03 -0.06
H22 -0.12 0.21 -0.24
H23 0.52 -0.41 0.50
H24 0.41 0.25 0.41
H25 -0.06 0.24 -0.13
H26 0.08 0.34 0.13

# F[C@H]1CC[C@H]1[C@@H]1CO1

Energy above the relaxed shape: 0.23 eV

Positions:
F1 0.35 -0.91 -2.05
C2 0.04 0.29 -1.50
C3 -1.35 0.42 -0.83
C4 -0.66 1.18 0.29
C5 0.72 0.62 -0.13
C6 1.14 -0.62 0.53
C7 0.31 -1.43 1.43
O8 1.24 -0.55 1.96
H9 0.23 1.02 -2.27
H10 -1.69 -0.55 -0.52
H11 -2.10 0.86 -1.37
H12 -0.94 0.95 1.34
H13 -0.68 2.25 0.13
H14 1.55 1.29 -0.22
H15 1.99 -1.17 0.11
H16 -0.71 -1.15 1.62
H17 0.56 -2.50 1.55

Forces:
F1 0.16 -0.95 -0.31
C2 -0.41 0.75 0.55
C3 2.14 -1.00 0.38
C4 0.31 0.45 1.32
C5 -1.23 -0.14 -1.53
C6 0.87 -1.42 1.09
C7 0.04 -0.75 -0.35
O8 0.69 0.54 0.43
H9 -0.03 0.34 0.03
H10 -0.12 -0.67 0.26
H11 -1.62 1.21 -1.18
H12 0.07 0.27 -0.73
H13 -0.09 -0.03 0.13
H14 0.38 0.48 0.17
H15 -0.47 0.47 -0.08
H16 -0.43 -0.10 -0.03
H17 -0.27 0.55 -0.15

# C=C[C@H](CC)O/C=C/B(O)O

Energy above the relaxed shape: 10.03 eV

Positions:
C1 -0.29 2.36 0.12
C2 0.02 1.47 -0.66
C3 0.85 0.41 -0.23
C4 2.25 0.72 -0.82
C5 2.43 0.55 -2.22
O6 0.63 -1.05 -0.51
C7 -0.82 -1.49 0.26
C8 -1.45 -0.99 1.15
B9 -2.42 -1.77 1.62
O10 -3.17 -1.46 2.86
O11 -2.68 -3.11 1.16
H12 0.22 2.74 1.05
H13 -0.99 3.32 -0.24
H14 -0.62 1.39 -1.62
H15 0.83 0.38 0.86
H16 2.91 -0.34 -0.52
H17 2.83 1.39 -0.41
H18 1.88 -0.48 -2.80
H19 1.75 1.16 -2.80
H20 3.18 0.41 -2.81
H21 -0.75 -2.44 -0.15
H22 -1.03 0.23 1.26
H23 -3.16 -0.32 2.83
H24 -3.63 -3.37 1.77

Forces:
C1 -3.28 12.00 5.29
C2 -2.85 -6.09 -7.50
C3 3.67 -3.11 0.32
C4 0.64 -9.22 1.82
C5 -8.13 -2.14 -3.59
O6 -4.18 2.33 1.52
C7 10.35 -4.00 -9.57
C8 2.92 13.57 2.76
B9 -8.38 -7.07 6.35
O10 0.91 4.90 -2.82
O11 -4.10 1.28 3.29
H12 -0.54 -1.43 -0.76
H13 1.63 -2.79 0.74
H14 1.61 -0.01 1.46
H15 0.76 0.55 0.04
H16 -1.55 2.65 0.18
H17 2.21 4.13 2.27
H18 0.95 1.90 2.57
H19 -0.12 1.35 -0.40
H20 5.88 0.09 -2.03
H21 -0.81 -1.38 -0.37
H22 -1.94 -3.53 0.56
H23 -0.07 -4.99 0.60
H24 4.42 1.00 -2.73

# O=C(O)/C(C[N+](=O)[O-])=N/O

Energy above the relaxed shape: 4.22 eV

Positions:
O1 -2.23 -1.25 0.40
C2 -0.95 -1.39 -0.48
O3 -1.13 -2.23 -1.28
C4 -0.04 -0.50 -0.03
C5 -0.09 0.54 1.03
N6 -0.15 1.92 0.43
O7 -0.56 2.01 -0.72
O8 0.20 2.84 1.15
N9 0.98 -0.74 -0.76
O10 2.03 0.10 -0.48
H11 -0.26 -2.13 -1.67
H12 -1.00 0.44 1.62
H13 0.78 0.53 1.67
H14 2.71 -0.17 -1.10

Forces:
O1 6.07 -0.11 -3.51
C2 -14.00 4.88 12.97
O3 1.97 -4.94 -6.39
C4 3.15 1.34 -0.33
C5 -0.56 -0.11 0.15
N6 -0.02 -0.10 -0.20
O7 0.04 0.00 0.02
O8 0.00 -0.03 0.06
N9 2.28 0.85 -0.36
O10 0.15 -0.16 -0.18
H11 0.81 -1.52 -2.09
H12 -0.03 -0.06 -0.05
H13 0.04 -0.08 -0.09
H14 0.09 0.04 0.00

# CC#C[C@H](O)C(=O)C[SiH3]

Energy above the relaxed shape: 1.40 eV

Positions:
C1 -1.20 -0.11 -2.98
C2 -0.41 -0.61 -1.76
C3 0.08 -1.05 -0.81
C4 0.75 -1.66 0.44
O5 0.21 -2.92 0.83
C6 0.54 -0.56 1.49
O7 0.02 -0.93 2.59
C8 1.11 0.87 1.32
Si9 -0.29 2.06 1.13
H10 -1.36 -0.85 -3.59
H11 -0.43 0.55 -3.56
H12 -2.00 0.43 -2.68
H13 1.79 -1.71 0.22
H14 -0.18 -2.67 1.62
H15 1.73 0.79 0.38
H16 1.62 1.07 2.21
H17 -1.07 1.85 -0.09
H18 0.26 3.45 0.94
H19 -1.10 2.03 2.33

Forces:
C1 6.83 2.77 2.62
C2 -4.10 2.79 -6.48
C3 3.50 -3.56 6.23
C4 -2.01 1.31 -1.65
O5 1.74 0.99 -2.49
C6 -0.57 -1.06 4.14
O7 1.19 1.19 -3.32
C8 -0.78 -2.70 -2.49
Si9 0.20 1.41 -0.45
H10 -1.39 -4.04 -3.00
H11 -1.55 -0.76 1.02
H12 -2.61 1.63 0.74
H13 0.88 -0.34 -0.05
H14 -1.42 0.21 2.67
H15 -0.26 0.61 1.10
H16 0.99 0.37 0.97
H17 -0.23 -0.33 -0.13
H18 -0.05 -0.44 0.23
H19 -0.34 -0.05 0.33

# CC(C)CC(=S)Br

Energy above the relaxed shape: 5.59 eV

Positions:
C1 0.58 0.70 -1.55
C2 -0.21 0.34 -0.33
C3 -1.49 0.23 0.05
C4 0.70 -0.78 0.41
C5 0.27 -0.96 2.03
S6 -0.30 -2.27 2.29
Br7 0.63 0.65 3.00
H8 1.68 1.08 -1.41
H9 0.17 1.58 -1.90
H10 0.34 -0.17 -2.24
H11 0.20 1.38 0.28
H12 -2.04 1.04 -0.70
H13 -1.78 -0.70 -0.84
H14 -1.98 0.30 0.95
H15 1.79 -0.43 0.56
H16 0.38 -1.62 -0.12

Forces:
C1 -0.21 -1.65 -1.31
C2 11.41 4.37 6.39
C3 -7.36 -0.67 -9.86
C4 0.38 4.14 3.28
C5 3.62 6.82 -6.28
S6 -3.76 -7.82 3.56
Br7 -0.09 -0.24 0.43
H8 -1.87 -1.86 0.17
H9 -1.32 1.62 -1.47
H10 1.25 1.12 -0.24
H11 -0.90 -2.18 -0.62
H12 0.78 -1.38 2.15
H13 -0.46 1.32 3.15
H14 -0.35 -0.50 2.27
H15 -1.69 -1.04 -1.22
H16 0.59 -2.05 -0.38

# C=C[C@H](Br)S/C=C/S

Energy above the relaxed shape: 0.31 eV

Positions:
C1 1.85 -1.98 -0.68
C2 0.78 -1.17 -0.59
C3 -0.26 -1.48 0.34
Br4 -1.95 -1.90 -0.64
S5 -0.58 -0.23 1.61
C6 -0.98 1.14 0.59
C7 -0.25 2.25 0.68
S8 -0.66 3.80 -0.16
H9 1.96 -2.87 -0.14
H10 2.63 -1.68 -1.42
H11 0.63 -0.28 -1.13
H12 -0.12 -2.40 0.93
H13 -1.84 1.07 -0.02
H14 0.58 2.37 1.33
H15 -1.73 3.36 -0.74

Forces:
C1 0.52 2.52 -2.34
C2 1.19 -1.69 0.44
C3 -1.83 -0.94 1.77
Br4 0.14 0.09 -0.08
S5 0.03 -0.13 -0.06
C6 0.84 -0.02 0.69
C7 -0.91 1.58 -0.94
S8 1.28 -0.55 1.02
H9 0.06 -1.11 0.78
H10 -0.62 -0.60 0.91
H11 0.25 1.12 -0.96
H12 0.24 0.41 -0.42
H13 -0.80 -0.12 -0.62
H14 0.63 -0.16 0.37
H15 -1.02 -0.41 -0.56